Computed isomers (gas phase, 298.15 K)

C5H10F2N2OS2 (±0.9 kJ/mol):

isomer: enthalpy above the lowest of these (kJ/mol)
C[C@H]1OS[C@@H](NNC(F)F)[C@H]1S: 8
C[C@H]1OS[C@H](NNC(F)F)[C@@H]1S: 4
C[C@H]1OS[C@H](NNC(F)F)[C@H]1S: 2
C[C@H]1OS[C@@H](NNC(F)F)[C@@H]1S: 0

C5H10BrN (±0.7 kJ/mol):

CN(C)C/C=C/Br: 1
CN(C)C/C=C\Br: 0

C18H24N2OS (±1.3 kJ/mol):

CC[C@H](SC)c1nccc(C#C[C@@H]2CCC[C@]3(OC)C[C@@H]23)n1: 120
CC[C@H](SC)c1nccc(C#C[C@H]2CCC[C@]3(OC)C[C@@H]23)n1: 125
CC[C@H](SC)c1nccc(C#C[C@H]2CCC[C@]3(OC)C[C@H]23)n1: 1
CC[C@H](SC)c1nccc(C#C[C@@H]2CCC[C@]3(OC)C[C@H]23)n1: 0

C9H18N2O (±0.9 kJ/mol):

CC(=O)NC/N=C/CC(C)(C)C: 0
CC(=O)NC/N=C\CC(C)(C)C: 16

C6H11NO2 (±0.8 kJ/mol):

COC[C@H]1C(=O)N[C@H]1C: 3
COC[C@H]1C(=O)N[C@@H]1C: 0

C9H14O4 (±2 kJ/mol):

C=CO[C@H](/C=C/CCO)CC(=O)O: 175
C=CC[C@H](C)OC(=O)CCC(=O)O: 19
COC(=O)[C@H]1C[C@@H](C(C)C)OC1=O: 4
CC(=O)O[C@H]1CCC(=O)[C@H](CO)C1: 17
CC(=O)C[C@H](C)OC(=O)C[C@H]1CO1: 148
CC(=O)CCOC(=O)OCC1CC1: 127
C=C[C@H](COC)OC(=O)CC(C)=O: 168
CC(=O)CCC(=O)C(=O)CCCO: 99
CC(=O)O[C@H]1CCC[C@@H](C(C)=O)O1: 36
CC(=O)OC(=O)CCC(=O)C(C)C: 0
O=C(CCO)OC(=O)CC1CCC1: 109
C=C(C)[C@H](O)CC(=O)COC(C)=O: 101

C11H8N2O3 (±1.1 kJ/mol):

N#Cc1ccc([C@H]2C(=O)NC(=O)[C@@H]2O)cc1: 0
N#Cc1ccc([C@H]2C(=O)NC(=O)[C@H]2O)cc1: 8

C15H25NO3S (±1.3 kJ/mol):

CO[C@H]1C[C@H]2NCC[C@]2(C(C)=O)[C@H](COC2CCC2)S1: 22
CO[C@H]1C[C@H]2NCC[C@]2(C(C)=O)[C@@H](COC2CCC2)S1: 23
CO[C@H]1C[C@H]2NCC[C@@]2(C(C)=O)[C@@H](COC2CCC2)S1: 8
CO[C@H]1C[C@H]2NCC[C@@]2(C(C)=O)[C@H](COC2CCC2)S1: 0